Conformers of F[C@H]1CCS[C@@H](/C=C/c2ccccc2)C1, computed (isolated molecules, atoms numbered as in the SMILES, hydrogens last, from a machine-learned potential, ±0.1 kcal/mol):

conformer: shape | energy above the lowest (kcal/mol)
- 1: S5-C6-C7-C8 -114°; C7-C8-C9-C10 11°; F1 on C2 equatorial; C7 on C6 equatorial | 0.00
- 2: S5-C6-C7-C8 120°; C7-C8-C9-C10 -161°; F1 on C2 equatorial; C7 on C6 equatorial | 0.41
- 3: S5-C6-C7-C8 117°; C7-C8-C9-C10 175°; F1 on C2 equatorial; C7 on C6 equatorial | 0.42
- 4: S5-C6-C7-C8 -112°; C7-C8-C9-C10 8° | 3.80